# Electron affinities of radicals, computed (gas phase, 298.15 K, from a machine-learned potential, ±0.5 kcal/mol)

radical: anion | electron affinity (kcal/mol)
NC1=NC(=O)[N]C=C1B(O)O: Nc1nc(=O)[n-]cc1B(O)O | 79.6
[NH]c1nc(=O)[nH]cc1B(O)O: [NH-]c1nc(=O)[nH]cc1B(O)O | 82.8
[NH]c1nc(=O)[nH]cc1C(F)(F)F: [NH-]c1nc(=O)[nH]cc1C(F)(F)F | 86.4
NC1=NC(=O)[N]C=C1C(F)(F)F: Nc1nc(=O)[n-]cc1C(F)(F)F | 86.4
NC1=NC(=O)[N]C=C1C(=O)O: Nc1nc(=O)[n-]cc1C(=O)O | 87.5
Nc1nc(=O)[nH]cc1B([O])O: Nc1nc(=O)[nH]cc1B([O-])O | 96.2
[NH]c1nc(=O)[nH]cc1C(=O)O: [NH-]c1nc(=O)[nH]cc1C(=O)O | 99.0
Nc1nc(=O)[nH]cc1C([O])=O: Nc1nc(=O)[nH]cc1C(=O)[O-] | 100.7